Isomers, calculated (isolated molecules, 298.15 K):

C10H10F6N2O3 (±0.3 kcal/mol)

isomer,ΔH relative to the lowest isomer listed (kcal/mol)
CN(C)c1c(OC/C=N\O)oc(C(F)(F)F)c1C(F)(F)F,0.4
CN(C)c1c(OC/C=N/O)oc(C(F)(F)F)c1C(F)(F)F,0.0

C12H12O4 (±0.7 kcal/mol)

isomer,ΔH relative to the lowest isomer listed (kcal/mol)
O=C(COc1ccccc1)C(=O)C[C@@H]1CO1,71.7
COC(=O)/C=C/C(=O)COc1ccccc1,43.7
COc1ccc(C(=C=O)CCC(=O)O)cc1,35.2
O=C(O)c1cccc(C(=O)OCC2CC2)c1,17.8
O=C1O[C@@H](C(=O)O)C[C@@H]1Cc1ccccc1,0.0

C8H10O5 (±0.2 kcal/mol)

isomer,ΔH relative to the lowest isomer listed (kcal/mol)
CC(=O)O[C@@H]1C[C@@H](C(C)=O)C(=O)O1,0.4
CC(=O)O[C@@H]1C[C@H](C(C)=O)C(=O)O1,0.0